Electron affinities of radicals, calculated (isolated molecules, 298.15 K, ±0.5 kcal/mol)

radical: anion | electron affinity (kcal/mol)
CS[CH]S(=O)(=O)NCC(F)(F)F: CS[CH-]S(=O)(=O)NCC(F)(F)F | 60.2
CSCS(=O)(=O)[N]CC(F)(F)F: CSCS(=O)(=O)[N-]CC(F)(F)F | 82.2